# Conformers of c1ccc2c(c1)C[C@H]1SCCC[C@H]21 (computed, gas phase, atoms numbered as in the SMILES, hydrogens last, ±0.4 kJ/mol)

conformer	shape	relative energy (kJ/mol)
1	C7 on C8 equatorial; C4 on C13 equatorial	0.00
2	differs in other angles	16.92